**Computed enthalpies of isomers (isolated molecules, 298.15 K)**

**C10H11NO4 (±3 kJ/mol)**

isomer	enthalpy above the lowest of these (kJ/mol)
COC(=O)c1ccc(CO)cc1C(N)=O	0.0
Cc1ncc(C(=O)O[C@H]2CC[C@@H]2C=O)o1	151.5

**C7H10O2 (±0.8 kJ/mol)**

isomer	enthalpy above the lowest of these (kJ/mol)
OC[C@H]1C=C([C@H]2CO2)C1	0.0
OC[C@H]1C=C([C@@H]2CO2)C1	1.8

**C6H11NOS (±0.8 kJ/mol)**

isomer	enthalpy above the lowest of these (kJ/mol)
C[S@](=O)/C=C/C=C/CN	0.0
C[S@](=O)/C=C/C=C\CN	5.3
C[S@](=O)/C=C\C=C\CN	9.8
C[S@](=O)/C=C\C=C/CN	18.3

**C13H20N4O3 (±4 kJ/mol)**

isomer	enthalpy above the lowest of these (kJ/mol)
CO[C@H]1CCCC[C@](N)(OC(=O)c2cnc(N)nc2)C1	0.0
CC(=O)[C@H](N)[C@@]1(N(C)C(=O)c2ccon2)CCCCN1	207.8
O=C(N[C@H]1CCC[C@H]1COC1CCCC1)c1nnon1	295.6
O=[N+]([O-])[C@H](Cn1cnnc1)[C@@H]1CCCC[C@H]2COC[C@H]21	409.6
O=[N+]([O-])[C@]12CCC[C@@H](CCCc3cnno3)[C@H]1CNC2	450.1

**C5H10O3S2 (±1.9 kJ/mol)**

isomer	enthalpy above the lowest of these (kJ/mol)
CS(=O)(=O)CC(=S)CCO	0.0
CS(=O)(=O)CSC[C@H]1CO1	70.4

**C2H5FN2 (±0.6 kJ/mol)**

isomer	enthalpy above the lowest of these (kJ/mol)
N[C@H]1C[N@]1F	0.0
N[C@H]1C[N@@]1F	7.2